Computed conformers (gas phase, atoms numbered as in the SMILES, hydrogens last, machine-learned potential, ±0.4 kJ/mol):

**COC[C@](O)(CP(C)C)OC**

conformer	shape	ΔE (kJ/mol)
1	C1-O2-C3-C4 -178°; O2-C3-C4-O5 -174°; C3-C4-O5-H17 -169°; C3-C4-C6-P7 176°; C4-C6-P7-C8 94°	0.00
2	C1-O2-C3-C4 -95°; O2-C3-C4-O5 -45°; C3-C4-O5-H17 39°; C3-C4-C6-P7 -68°; C4-C6-P7-C8 -171°; hydrogen bond O5-H···O2 2.10 Å	8.16
3	C1-O2-C3-C4 -97°; O2-C3-C4-O5 -48°; C3-C4-O5-H17 42°; C3-C4-C6-P7 153°; C4-C6-P7-C8 -85°; hydrogen bond O5-H···O2 2.13 Å	9.64
4	C1-O2-C3-C4 175°; O2-C3-C4-O5 -50°; C3-C4-O5-H17 42°; C3-C4-C6-P7 49°; C4-C6-P7-C8 163°; hydrogen bond O5-H···O2 2.11 Å	12.88
5	C1-O2-C3-C4 -82°; O2-C3-C4-O5 71°; C3-C4-O5-H17 59°; C3-C4-C6-P7 -66°; C4-C6-P7-C8 -170°	15.11

**COC[C@](O)(Cc1ccc(C(F)(F)F)cc1)OC**

conformer	shape	ΔE (kJ/mol)
1	C1-O2-C3-C4 -179°; O2-C3-C4-O5 -176°; C3-C4-O5-H24 -173°; C3-C4-C6-C7 171°; C4-C6-C7-C8 82°	0.00
2	C1-O2-C3-C4 -93°; O2-C3-C4-O5 -44°; C3-C4-O5-H24 35°; C3-C4-C6-C7 54°; C4-C6-C7-C8 -107°; hydrogen bond O5-H···O2 2.08 Å	0.04
3	C1-O2-C3-C4 174°; O2-C3-C4-O5 -47°; C3-C4-O5-H24 40°; C3-C4-C6-C7 53°; C4-C6-C7-C8 71°; hydrogen bond O5-H···O2 2.07 Å	0.86
4	C1-O2-C3-C4 179°; O2-C3-C4-O5 -44°; C3-C4-O5-H24 39°; C3-C4-C6-C7 -53°; C4-C6-C7-C8 -72°; hydrogen bond O5-H···O2 2.05 Å	1.08
5	C1-O2-C3-C4 -176°; O2-C3-C4-O5 -180°; C3-C4-O5-H24 174°; C3-C4-C6-C7 51°; C4-C6-C7-C8 -100°	2.51

**COC[C@](O)(Cc1ccc(F)cc1)OC**

conformer	shape	ΔE (kJ/mol)
1	C1-O2-C3-C4 -180°; O2-C3-C4-O5 -176°; C3-C4-O5-H21 -171°; C3-C4-C6-C7 171°; C4-C6-C7-C8 -97°	0.00
2	C1-O2-C3-C4 -96°; O2-C3-C4-O5 -44°; C3-C4-O5-H21 37°; C3-C4-C6-C7 -53°; C4-C6-C7-C8 107°; hydrogen bond O5-H···O2 2.08 Å	0.35
3	C1-O2-C3-C4 -180°; O2-C3-C4-O5 -45°; C3-C4-O5-H21 40°; C3-C4-C6-C7 -52°; C4-C6-C7-C8 -70°; hydrogen bond O5-H···O2 2.06 Å	1.44
4	C1-O2-C3-C4 174°; O2-C3-C4-O5 -47°; C3-C4-O5-H21 40°; C3-C4-C6-C7 52°; C4-C6-C7-C8 71°; hydrogen bond O5-H···O2 2.07 Å	1.53
5	C1-O2-C3-C4 -175°; O2-C3-C4-O5 -179°; C3-C4-O5-H21 176°; C3-C4-C6-C7 50°; C4-C6-C7-C8 -100°	3.34